Computed acidities (gas phase, 298.15 K, ±1.8 kJ/mol)

**C#CC=CO**

| ion formed | atom | deprotonation enthalpy (kJ/mol) |
| --- | --- | --- |
| C#CC=C[O-] | O | 1443.9 |
| [C-]#CC=CO | C | 1544.2 |

**NC(=O)CC(N)CBr**

| ion formed | atom | deprotonation enthalpy (kJ/mol) |
| --- | --- | --- |
| [NH-]C(=O)CC(N)CBr | N | 1469.4 |
| NC(=O)[CH-]C(N)CBr | C | 1523.0 |
| [NH-]C(CBr)CC(N)=O | N | 1526.4 |

**NC(=O)CC=C=O**

| ion formed | atom | deprotonation enthalpy (kJ/mol) |
| --- | --- | --- |
| [NH-]C(=O)CC=C=O | N | 1478.5 |
| NC(=O)[CH-]C=C=O | C | 1516.9 |

**O=C1OCC1Br**

| ion formed | atom | deprotonation enthalpy (kJ/mol) |
| --- | --- | --- |
| O=C1OC[C-]1Br | C | 1495.6 |

**CC(C)c1coc(N)c1**

| ion formed | atom | deprotonation enthalpy (kJ/mol) |
| --- | --- | --- |
| CC(C)c1coc([NH-])c1 | N | 1519.3 |